## Bonds broken and formed, computed (gas phase, 298.15 K, bond dissociation enthalpies in kJ/mol, ±2 kJ/mol)

CSCC(=O)C=[N+]=[N-] + ammonia (N) -> [N-]=[N+]=CC(N)=O + dimethyl sulfide (CSC): ΔH -20 kJ/mol
  broken: C-C in CSCC(=O)C=[N+]=[N-] 319, N-H in ammonia (N) 449
  formed: C-N in [N-]=[N+]=CC(N)=O 397, C-H in dimethyl sulfide (CSC) 391

[C-]#[N+]CCC(C)=O + chloromethane (CCl) -> methane (C) + [C-]#[N+]CCC(=O)CCl: ΔH 0 kJ/mol
  broken: H-C in [C-]#[N+]CCC(C)=O 403, C-Cl in chloromethane (CCl) 350
  formed: H-C in methane (C) 438, C-Cl in [C-]#[N+]CCC(=O)CCl 315

CC(=O)NC(Br)CO + hydrogen ([H][H]) -> CC(=O)NCBr + methanol (CO): ΔH -4 kJ/mol
  broken: C-C in CC(=O)NC(Br)CO 364, H-H in hydrogen ([H][H]) 435
  formed: C-H in CC(=O)NCBr 401, C-H in methanol (CO) 402

CC(=O)CCC(=O)Cl + hydrogen peroxide (OO) -> CC(=O)CCO + O=C(O)Cl: ΔH -256 kJ/mol
  broken: C-C in CC(=O)CCC(=O)Cl 369, O-O in hydrogen peroxide (OO) 210
  formed: C-O in CC(=O)CCO 403, C-O in O=C(O)Cl 432

CC(=O)C=CCCN + hydrogen bromide (Br) -> CC(=O)C=CC(Br)CN + hydrogen ([H][H]): ΔH 48 kJ/mol
  broken: C-H in CC(=O)C=CCCN 350, Br-H in hydrogen bromide (Br) 365
  formed: C-Br in CC(=O)C=CC(Br)CN 232, H-H in hydrogen ([H][H]) 435

CC(=O)N1CCCC1 + hydrogen chloride (Cl) -> ClN1CCCC1 + acetaldehyde (CC=O): ΔH 203 kJ/mol
  broken: N-C in CC(=O)N1CCCC1 378, Cl-H in hydrogen chloride (Cl) 431
  formed: N-Cl in ClN1CCCC1 233, C-H in acetaldehyde (CC=O) 373